Reaction enthalpies from bond strengths (calculated, gas phase, 298.15 K, bond dissociation enthalpies in kJ/mol, machine-learned potential, ±2 kJ/mol):

COc1nc(SC)c[nH]1 + [H][H] -> COc1nc(S)c[nH]1 + C; broken S-C in COc1nc(SC)c[nH]1 263, H-H in [H][H] 435; formed S-H in COc1nc(S)c[nH]1 317, C-H in C 438; ΔH 698 - 755 = -57 kJ/mol